# Reaction energies (calculated, gas phase, 298.15 K, ±3 kJ/mol)

reaction: ΔH (kJ/mol), ΔG (kJ/mol)
- C#CCC1COOC1 + [H][H] (hydrogen) ⇌ C=CCC1COOC1: -166, -128
- C#CCC1COOC1 + ClCl (chlorine) ⇌ C#CCC1(Cl)COOC1 + Cl (hydrogen chloride): -121, -117
- C#CCC1COOC1 + C (methane) ⇌ C#C (acetylene) + CCC1COOC1: 30, 30
- C#CCC1COOC1 + C (methane) ⇌ C#CC (propyne) + CC1COOC1: 9, 4
- CC(=O)Nc1csc(C(N)=O)n1 + C (methane) ⇌ CC(=O)Nc1csc(C)n1 + NC=O (formamide): 36, 24
- CC(=O)Nc1csc(C(N)=O)n1 + ClCl (chlorine) ⇌ NC(=O)c1nc(NC(=O)CCl)cs1 + Cl (hydrogen chloride): -110, -105
- CC(=O)Nc1csc(C(N)=O)n1 + O (water) ⇌ CC(=O)O (acetic acid) + NC(=O)c1nc(N)cs1: 14, 9
- CC(=O)Nc1csc(C(N)=O)n1 + O (water) ⇌ CC(=O)Nc1csc(C(=O)O)n1 + N (ammonia): 20, 23
- COCC=NCC(C)(C)C + C (methane) ⇌ CC(C)(C)C (neopentane) + CN=CCOC: 20, 15
- COCC=NCC(C)(C)C + ClCl (chlorine) ⇌ COCC=NCC(C)(C)CCl + Cl (hydrogen chloride): -126, -121
- COCC=NCC(C)(C)C + C (methane) ⇌ CC (ethane) + COCC=NCC(C)C: 25, 18
- COCC=NCC(C)(C)C + ClCl (chlorine) ⇌ COCC=NC(Cl)C(C)(C)C + Cl (hydrogen chloride): -133, -130